## Computed reaction thermochemistry (isolated molecules, 298.15 K, from a machine-learned potential, ±0.7 kcal/mol)

{"reaction": "CSc1cc(C(C)C)n[nH]1 + ClCl = CSc1cc(C(C)(C)Cl)n[nH]1 + Cl", "heat_of_reaction_kcal_per_mol": -31.7, "delta_g_kcal_per_mol": -30.5, "log10_k": 22.3}
{"reaction": "CSc1cc(C(C)C)n[nH]1 + C = CCC + CSc1cc(C)n[nH]1", "heat_of_reaction_kcal_per_mol": 4.8, "delta_g_kcal_per_mol": 2.9, "log10_k": -2.1}
{"reaction": "CSc1cc(C=O)n[nH]1 + O[N+](=O)[O-] = CSc1[nH]nc(C=O)c1[N+](=O)[O-] + O", "heat_of_reaction_kcal_per_mol": -21.2, "delta_g_kcal_per_mol": -19.8, "log10_k": 14.5}
{"reaction": "CSc1cc(C=O)n[nH]1 + ClCl = CSc1[nH]nc(C=O)c1Cl + Cl", "heat_of_reaction_kcal_per_mol": -25.0, "delta_g_kcal_per_mol": -24.7, "log10_k": 18.1}